**Reaction enthalpies from bond strengths, calculated (gas phase, 298.15 K, bond dissociation enthalpies in kcal/mol, ±0.5 kcal/mol)**

CCCP(=O)(O)O + BrBr -> O=P(O)(O)CCBr + CBr; broken C-C in CCCP(=O)(O)O 89.5, Br-Br in BrBr 46.0; formed C-Br in O=P(O)(O)CCBr 69.7, C-Br in CBr 70.2; ΔH 135.5 - 139.9 = -4.4 kcal/mol